Deprotonation enthalpies (calculated, gas phase, 298.15 K, from a machine-learned potential, ±2 kJ/mol)

CC(=O)CC=CCNC(C)=O:

{"ion_formed": "CC(=O)[CH-]C=CCNC(C)=O", "atom": "C", "deprotonation_enthalpy_kj_per_mol": 1438}
{"ion_formed": "[CH2-]C(=O)CC=CCNC(C)=O", "atom": "C", "deprotonation_enthalpy_kj_per_mol": 1457}
{"ion_formed": "CC(=O)CC=CC[N-]C(C)=O", "atom": "N", "deprotonation_enthalpy_kj_per_mol": 1471}
{"ion_formed": "[CH2-]C(=O)NCC=CCC(C)=O", "atom": "C", "deprotonation_enthalpy_kj_per_mol": 1539}

CC(=O)CC=CCOC(C)=O:

{"ion_formed": "CC(=O)[CH-]C=CCOC(C)=O", "atom": "C", "deprotonation_enthalpy_kj_per_mol": 1452}
{"ion_formed": "[CH2-]C(=O)CC=CCOC(C)=O", "atom": "C", "deprotonation_enthalpy_kj_per_mol": 1516}
{"ion_formed": "[CH2-]C(=O)OCC=CCC(C)=O", "atom": "C", "deprotonation_enthalpy_kj_per_mol": 1517}

CC(=O)CC=CCOP(=O)(O)O:

{"ion_formed": "CC(=O)CC=CCOP(=O)([O-])O", "atom": "O", "deprotonation_enthalpy_kj_per_mol": 1378}

CC(=O)CC=CCO[N+](=O)[O-]:

{"ion_formed": "CC(=O)[CH-]C=CCO[N+](=O)[O-]", "atom": "C", "deprotonation_enthalpy_kj_per_mol": 1423}
{"ion_formed": "[CH2-]C(=O)CC=CCO[N+](=O)[O-]", "atom": "C", "deprotonation_enthalpy_kj_per_mol": 1488}

CC(=O)NCC=CCBr:

{"ion_formed": "CC(=O)[N-]CC=CCBr", "atom": "N", "deprotonation_enthalpy_kj_per_mol": 1472}
{"ion_formed": "[CH2-]C(=O)NCC=CCBr", "atom": "C", "deprotonation_enthalpy_kj_per_mol": 1547}

CC(=O)NCC=CCC(F)(F)F:

{"ion_formed": "CC(=O)[N-]CC=CCC(F)(F)F", "atom": "N", "deprotonation_enthalpy_kj_per_mol": 1471}
{"ion_formed": "[CH2-]C(=O)NCC=CCC(F)(F)F", "atom": "C", "deprotonation_enthalpy_kj_per_mol": 1548}